# Calculated reaction enthalpies from bond strengths (gas phase, 298.15 K, bond dissociation enthalpies in kcal/mol, ±0.5 kcal/mol)

CN(CBr)C(=O)CN + hydrogen chloride (Cl) -> NCl + CC(=O)N(C)CBr: ΔH 25.6 kcal/mol
  broken: N-C in CN(CBr)C(=O)CN 83.0, Cl-H in hydrogen chloride (Cl) 103.0
  formed: N-Cl in NCl 61.3, C-H in CC(=O)N(C)CBr 99.1